Calculated reaction enthalpies from bond strengths (isolated molecules, 298.15 K, bond dissociation enthalpies in kcal/mol, ±0.5 kcal/mol):

O=C(O)COCCl + hydrogen fluoride, F -> O=C(F)COCCl + water, O
Broken: C-O in O=C(O)COCCl 108.9, F-H in hydrogen fluoride, F 136.3
Formed: C-F in O=C(F)COCCl 120.3, O-H in water, O 118.6
ΔH = 245.2 - 238.9 = 6.3 kcal/mol